# Geometry and vibrations, computed (gas phase, Å, at the energy minimum)

## N[C@H]1CCC[C@@H](C(F)(F)F)S1, C6H10F3NS

21
N[C@H]1CCC[C@@H](C(F)(F)F)S1
C -1.496 -0.330 -0.850
H -1.509 0.545 -1.505
H -2.843 1.201 1.775
C 1.051 -0.451 -0.908
C 2.549 0.622 0.797
F 2.767 1.693 0.030
H 1.883 -1.111 -1.158
H -0.294 -2.080 -0.519
H 1.114 0.427 -1.552
C -0.266 -1.181 -1.142
F 3.527 -0.258 0.535
H -2.797 1.718 0.226
H -1.562 -0.713 1.261
N -2.775 0.894 0.814
F 2.695 1.002 2.068
H -2.403 -0.904 -1.049
C -1.565 0.146 0.587
S -0.104 1.176 1.017
C 1.194 -0.005 0.542
H 1.139 -0.869 1.209
H -0.304 -1.521 -2.177

Vibrational wavenumbers, cm⁻¹: 58, 68, 144, 152, 229, 259, 290, 308, 331, 366, 387, 430, 452, 512, 550, 569, 655, 702, 756, 840, 854, 883, 905, 945, 981, 1051, 1065, 1107, 1133, 1143, 1163, 1202, 1219, 1256, 1261, 1288, 1306, 1331, 1358, 1370, 1396, 1406, 1425, 1482, 1491, 1500, 1663, 3024, 3030, 3046, 3050, 3053, 3085, 3088, 3102, 3501, 3591
Zero-point energy: 435.5 kJ/mol
Entropy at 298.15 K (vibrations below 60 cm^-1 counted as 60): 426.5 J/(mol K)
Rotational constants (GHz): 1.761, 0.636, 0.524

## FC(F)(F)CCCBr, C4H6BrF3

14
FC(F)(F)CCCBr
H -0.627 -2.138 -0.838
C 1.174 1.517 0.040
H -2.262 -1.603 -0.408
H -1.327 0.502 0.545
C 0.734 0.082 0.089
F 2.487 1.635 0.262
F 0.548 2.262 0.960
H -0.987 0.331 -1.171
Br -1.016 -2.319 1.598
F 0.924 2.078 -1.153
H 1.325 -0.461 -0.650
C -1.209 -1.514 -0.166
H 0.990 -0.302 1.075
C -0.754 -0.071 -0.183

Vibrational wavenumbers, cm⁻¹: 35, 70, 124, 163, 231, 362, 386, 399, 544, 556, 593, 668, 780, 838, 886, 985, 1030, 1084, 1127, 1171, 1227, 1254, 1286, 1306, 1353, 1369, 1439, 1484, 1490, 1500, 3048, 3073, 3096, 3108, 3133, 3168
Zero-point energy: 265.4 kJ/mol
Entropy at 298.15 K (vibrations below 60 cm^-1 counted as 60): 394.3 J/(mol K)
Rotational constants (GHz): 3.346, 0.486, 0.465

## COC[C@H]1CN1c1ccc(F)cc1, C10H12FNO

25
COC[C@H]1CN1c1ccc(F)cc1
C -0.851 0.808 0.534
H 3.642 -2.712 0.019
H -2.912 3.357 1.447
H -2.103 -1.656 -1.329
F -0.767 4.517 2.294
C 2.709 -2.970 -0.473
H -2.003 0.125 -1.753
H 0.446 0.108 -1.607
C -2.031 1.527 0.707
H -2.969 1.102 0.379
H 2.927 -3.377 -1.465
H 1.318 3.045 1.901
C -2.008 2.783 1.306
C 0.391 2.606 1.563
H 1.268 0.780 0.837
O 1.940 -1.792 -0.563
N -0.866 -0.500 -0.000
C -0.796 3.299 1.721
C -1.550 -0.730 -1.267
C 0.709 -2.026 -1.210
H 0.883 -2.354 -2.243
H 0.141 -2.805 -0.688
H 2.190 -3.734 0.113
C 0.359 1.352 0.967
C -0.067 -0.752 -1.190

Vibrational wavenumbers, cm⁻¹: 43, 51, 83, 94, 116, 190, 228, 243, 296, 375, 387, 418, 426, 431, 505, 514, 560, 643, 694, 728, 822, 836, 852, 858, 913, 949, 958, 973, 1017, 1024, 1031, 1085, 1110, 1129, 1149, 1159, 1170, 1181, 1198, 1229, 1239, 1258, 1279, 1311, 1319, 1337, 1386, 1445, 1468, 1486, 1500, 1506, 1518, 1522, 1550, 1644, 1660, 2979, 2997, 3026, 3053, 3117, 3139, 3143, 3189, 3191, 3212, 3215, 3216
Zero-point energy: 535.8 kJ/mol
Entropy at 298.15 K (vibrations below 60 cm^-1 counted as 60): 458.7 J/(mol K)
Rotational constants (GHz): 1.837, 0.371, 0.317

## CC(C)(C)[C@H]1CCCN[C@H](S)N1, C9H20N2S

32
CC(C)(C)[C@H]1CCCN[C@H](S)N1
C -0.799 0.083 -2.395
C -1.979 0.987 -2.026
H -2.290 3.355 1.112
H -1.139 -0.569 -3.203
H -0.416 0.054 2.268
H 0.134 -1.523 2.822
C -0.140 -0.948 1.936
H 0.023 0.683 -2.792
C -0.300 -0.794 -1.243
H 2.230 -2.344 -0.157
H 2.519 -0.840 2.541
H -2.773 0.363 -1.605
N -1.727 2.073 -1.082
S -1.049 2.934 1.372
H -1.614 0.775 0.494
C 0.721 -0.112 -0.328
H 0.171 -1.686 -1.653
H 1.664 -0.078 -0.889
C 1.437 -2.341 0.594
C 2.228 -0.255 1.668
C -1.044 1.622 0.107
H 1.809 -2.865 1.475
C 1.038 -0.912 0.964
H -1.160 -1.145 -0.667
H -2.385 1.441 -2.930
H -1.017 -1.425 1.498
H 1.989 0.749 2.021
H 3.090 -0.191 1.002
H -1.139 2.776 -1.516
H 0.976 1.758 0.522
H 0.593 -2.908 0.202
N 0.351 1.284 -0.111

Vibrational wavenumbers, cm⁻¹: 65, 88, 101, 171, 208, 228, 251, 259, 274, 282, 303, 312, 320, 330, 344, 370, 388, 439, 475, 481, 532, 578, 613, 748, 797, 819, 831, 855, 899, 930, 947, 951, 956, 959, 997, 1020, 1043, 1044, 1072, 1094, 1134, 1175, 1186, 1203, 1241, 1252, 1268, 1284, 1290, 1310, 1353, 1377, 1381, 1385, 1392, 1400, 1401, 1405, 1430, 1478, 1486, 1488, 1489, 1493, 1499, 1507, 1512, 1516, 1520, 1529, 2722, 2983, 3021, 3022, 3024, 3027, 3028, 3032, 3061, 3076, 3088, 3093, 3095, 3097, 3099, 3103, 3109, 3113, 3504, 3584
Zero-point energy: 757.5 kJ/mol
Entropy at 298.15 K (vibrations below 60 cm^-1 counted as 60): 470.4 J/(mol K)
Rotational constants (GHz): 1.037, 0.660, 0.463

## C#Cc1cc(O)nc(C(C)(C)C)n1, C10H12N2O

25
C#Cc1cc(O)nc(C(C)(C)C)n1
H 2.937 -4.783 -0.952
H -0.589 3.164 -1.163
C -0.530 0.660 -2.226
N 0.602 -0.989 -0.383
C 1.865 -2.979 -0.095
C -0.097 2.433 -0.521
C 0.485 -0.539 2.288
O 0.418 -0.300 3.605
N -0.100 0.315 1.473
C -0.704 1.048 -0.763
H 0.968 2.435 -0.756
H 1.639 -2.358 2.528
C -2.195 1.078 -0.411
H -0.957 -0.320 -2.429
H -2.706 1.797 -1.052
C 1.167 -1.671 1.845
H -2.650 0.099 -0.566
H -1.035 1.398 -2.850
H 0.521 0.626 -2.504
C 2.437 -3.940 -0.544
C -0.017 0.053 0.154
C 1.192 -1.847 0.475
H -0.223 2.737 0.516
H -2.342 1.369 0.627
H -0.088 0.516 3.706

Vibrational wavenumbers, cm⁻¹: 24, 106, 114, 128, 195, 212, 224, 272, 283, 304, 308, 320, 351, 397, 399, 451, 489, 544, 555, 571, 624, 660, 662, 694, 714, 816, 823, 876, 945, 954, 960, 968, 1000, 1008, 1052, 1060, 1161, 1208, 1238, 1247, 1260, 1299, 1394, 1398, 1409, 1431, 1448, 1457, 1482, 1490, 1495, 1505, 1508, 1531, 1609, 1648, 2176, 3032, 3034, 3042, 3106, 3108, 3119, 3127, 3130, 3133, 3239, 3461, 3775
Zero-point energy: 530.9 kJ/mol
Entropy at 298.15 K (vibrations below 60 cm^-1 counted as 60): 458.9 J/(mol K)
Rotational constants (GHz): 1.080, 0.641, 0.441

## O=C(Nc1ccccn1)c1cccc(OC(=O)c2ccccn2)c1, C18H13N3O3

37
O=C(Nc1ccccn1)c1cccc(OC(=O)c2ccccn2)c1
H 0.777 -1.139 1.597
H -0.318 -4.166 3.428
H -1.693 5.574 -1.041
C -0.892 -2.943 -1.356
N -0.974 3.813 -1.809
N 1.488 -1.348 3.786
C -0.603 -2.102 -0.283
C -0.069 1.769 -2.774
C 0.520 3.986 -3.689
H -1.338 -3.061 -3.448
C 0.716 -2.291 3.244
O -0.841 1.177 -1.841
N 0.365 -1.997 1.924
C 0.418 5.369 -3.670
C -0.564 -0.722 -0.478
H -0.498 7.034 -2.652
C -0.376 -2.743 1.051
H 0.955 5.970 -4.390
C -1.122 -2.407 -2.616
H -1.261 -0.608 -3.796
H 0.418 -4.459 5.797
H 2.503 -0.733 5.457
H -0.935 -4.007 -1.182
O -0.818 -3.848 1.308
H 1.130 3.460 -4.408
O 0.645 1.184 -3.544
C 1.878 -1.517 5.050
C -1.082 -1.033 -2.821
C -1.059 5.143 -1.804
H -0.395 -0.026 0.332
H 1.867 -2.701 6.840
C -0.388 5.961 -2.708
C 0.719 -3.586 5.236
C 0.300 -3.438 3.924
C 1.523 -2.615 5.820
C -0.195 3.260 -2.741
C -0.803 -0.209 -1.741

Vibrational wavenumbers, cm⁻¹: 12, 20, 24, 41, 43, 61, 81, 92, 156, 159, 178, 193, 246, 263, 280, 317, 362, 378, 408, 416, 428, 450, 466, 486, 525, 545, 582, 614, 625, 628, 634, 682, 691, 710, 729, 756, 757, 762, 794, 815, 832, 841, 864, 884, 908, 918, 926, 939, 959, 983, 991, 1002, 1008, 1010, 1016, 1019, 1021, 1063, 1067, 1100, 1114, 1116, 1122, 1138, 1164, 1166, 1182, 1221, 1260, 1276, 1293, 1304, 1320, 1324, 1332, 1339, 1348, 1469, 1470, 1473, 1493, 1504, 1523, 1564, 1622, 1629, 1633, 1636, 1645, 1659, 1741, 1790, 3179, 3180, 3195, 3196, 3198, 3198, 3213, 3217, 3218, 3226, 3228, 3260, 3626
Zero-point energy: 734.3 kJ/mol
Entropy at 298.15 K (vibrations below 60 cm^-1 counted as 60): 606.4 J/(mol K)
Rotational constants (GHz): 0.417, 0.097, 0.082